Reaction energies (computed, gas phase, 298.15 K, ±4 kJ/mol)

{"reaction": "O=S(=O)(NC12CCNC1CNCN2)c1ccccc1 + chlorine (ClCl) ⇌ O=S(=O)(NC12CCNC1CNCN2)c1cccc(Cl)c1 + hydrogen chloride (Cl)", "type": "chlorination of the aromatic ring", "delta_h_kj_per_mol": -118}
{"reaction": "O=S(=O)(NC12CCNC1CNCN2)c1ccccc1 + chlorine (ClCl) ⇌ O=S(=O)(NC12CCNC1CNCN2)c1ccc(Cl)cc1 + hydrogen chloride (Cl)", "type": "chlorination of the aromatic ring", "delta_h_kj_per_mol": -118}
{"reaction": "O=S(=O)(NC1CC2CCCCC2C1)C(Cl)Cc1cnccn1 + chlorine (ClCl) ⇌ O=S(=O)(NC1CC2CCC(Cl)CC2C1)C(Cl)Cc1cnccn1 + hydrogen chloride (Cl)", "type": "chlorination of a saturated carbon", "delta_h_kj_per_mol": -130}
{"reaction": "O=S(=O)(NC1CC2CCCCC2C1)C(Cl)Cc1cnccn1 + methane (C) ⇌ CCc1cnccn1 + O=S(=O)(CCl)NC1CC2CCCCC2C1", "type": "exchange of groups with methane", "delta_h_kj_per_mol": 32}
{"reaction": "O=S(=O)(NC1CCC(F)CN1)c1cnsn1 + chlorine (ClCl) ⇌ O=S(=O)(NC1CCC(F)(Cl)CN1)c1cnsn1 + hydrogen chloride (Cl)", "type": "chlorination of a saturated carbon", "delta_h_kj_per_mol": -138}
{"reaction": "O=S(=O)(NC1CCC(F)CN1)c1cnsn1 + chlorine (ClCl) ⇌ O=S(=O)(NC1CCC(F)CN1)c1nsnc1Cl + hydrogen chloride (Cl)", "type": "chlorination of the aromatic ring", "delta_h_kj_per_mol": -106}